Bonds broken and formed, computed (gas phase, 298.15 K, bond dissociation enthalpies in kcal/mol, from a machine-learned potential, ±0.6 kcal/mol):

COC(=O)CCCCCC(F)(F)F + hydrogen peroxide (OO) → OCC(F)(F)F + COC(=O)CCCCO; broken C-C in COC(=O)CCCCCC(F)(F)F 92.8, O-O in hydrogen peroxide (OO) 50.1; formed C-O in OCC(F)(F)F 95.1, C-O in COC(=O)CCCCO 94.1; ΔH 142.9 - 189.2 = -46.3 kcal/mol

COC(=O)CCCCCCN + hydrogen sulfide (S) → COC(=O)S + CCCCCCN; broken C-C in COC(=O)CCCCCCN 93.9, S-H in hydrogen sulfide (S) 90.9; formed C-S in COC(=O)S 79.3, C-H in CCCCCCN 101.5; ΔH 184.8 - 180.8 = 4.0 kcal/mol